## Geometry and vibrations, calculated (gas phase, Å, at the energy minimum)

### CC(=O)CCC(=O)OC(=O)C[SiH3], C7H12O4Si

24
CC(=O)CCC(=O)OC(=O)C[SiH3]
C -1.319 -1.351 -3.053
C -0.572 -0.458 -2.103
O 0.228 -0.892 -1.301
C -0.868 1.025 -2.185
C 0.006 1.822 -1.235
C -0.254 1.402 0.186
O -1.317 1.049 0.616
O 0.859 1.532 0.954
C 0.891 0.906 2.208
O 1.349 1.518 3.123
C 0.459 -0.525 2.240
Si 1.542 -1.528 3.410
H -1.078 -2.390 -2.853
H -2.392 -1.189 -2.953
H -1.048 -1.101 -4.080
H -0.731 1.357 -3.216
H -1.924 1.167 -1.947
H -0.225 2.886 -1.310
H 1.061 1.691 -1.456
H -0.570 -0.550 2.603
H 0.449 -0.949 1.237
H 2.961 -1.340 3.062
H 1.182 -2.950 3.245
H 1.310 -1.130 4.807

Harmonic vibrations (cm^-1): 10, 29, 40, 67, 82, 103, 109, 134, 156, 182, 229, 277, 303, 405, 437, 460, 488, 552, 588, 593, 609, 677, 686, 776, 803, 827, 864, 886, 941, 946, 952, 964, 970, 999, 1043, 1087, 1090, 1160, 1180, 1208, 1235, 1262, 1287, 1384, 1402, 1412, 1443, 1449, 1471, 1474, 1486, 1769, 1807, 1837, 2256, 2268, 2283, 3045, 3054, 3067, 3071, 3095, 3117, 3122, 3139, 3167
Zero-point energy: 113.4 kcal/mol
Entropy at 298.15 K (vibrations below 60 cm^-1 counted as 60): 510.6 J/(mol K)
Rotational constants (GHz): 1.359, 0.443, 0.363

### NC(=O)c1ncncc1C(=O)NC(=O)N[C@H]1CC[C@H]2NCSC[C@H]21, C14H18N6O3S

42
NC(=O)c1ncncc1C(=O)NC(=O)N[C@H]1CC[C@H]2NCSC[C@H]21
N 3.534 -0.144 3.067
C 2.352 0.316 2.630
O 1.778 -0.068 1.625
C 1.746 1.388 3.501
N 2.444 1.782 4.569
C 1.910 2.749 5.310
N 0.753 3.373 5.088
C 0.070 2.971 4.019
C 0.518 1.955 3.177
C -0.280 1.592 1.958
O -0.246 2.299 0.969
N -1.075 0.492 2.109
C -1.637 -0.304 1.074
O -2.046 -1.412 1.353
N -1.657 0.265 -0.142
C -1.946 -0.540 -1.309
C -2.187 0.331 -2.550
C -1.776 -0.545 -3.749
C -1.293 -1.877 -3.145
N -0.358 -2.589 -4.009
C 0.976 -2.043 -4.047
S 1.805 -1.912 -2.428
C 0.543 -0.851 -1.686
C -0.829 -1.512 -1.723
H 4.012 -0.842 2.528
H 3.939 0.251 3.896
H 2.473 3.064 6.177
H -0.867 3.475 3.818
H -0.972 -0.041 2.957
H -1.185 1.155 -0.236
H -2.835 -1.131 -1.087
H -3.221 0.667 -2.601
H -1.563 1.225 -2.495
H -2.593 -0.716 -4.447
H -0.973 -0.075 -4.313
H -2.160 -2.532 -3.039
H -0.304 -3.555 -3.711
H 1.607 -2.673 -4.668
H 0.951 -1.047 -4.489
H 0.858 -0.662 -0.660
H 0.545 0.106 -2.214
H -0.811 -2.388 -1.075

Harmonic vibrations (cm^-1): 15, 21, 33, 38, 54, 77, 89, 112, 114, 128, 151, 166, 201, 207, 238, 256, 271, 293, 337, 342, 349, 350, 366, 390, 427, 436, 451, 500, 521, 568, 593, 614, 617, 628, 629, 638, 648, 689, 696, 723, 730, 755, 767, 780, 785, 811, 821, 844, 850, 889, 907, 927, 951, 955, 964, 996, 1014, 1029, 1035, 1051, 1096, 1105, 1121, 1149, 1163, 1164, 1174, 1188, 1193, 1211, 1223, 1234, 1255, 1262, 1271, 1283, 1290, 1305, 1310, 1318, 1326, 1341, 1348, 1386, 1398, 1408, 1424, 1434, 1472, 1479, 1482, 1497, 1505, 1510, 1520, 1583, 1592, 1613, 1618, 1747, 1768, 1788, 3028, 3043, 3050, 3060, 3066, 3075, 3080, 3104, 3111, 3124, 3128, 3181, 3201, 3522, 3529, 3592, 3618, 3737
Zero-point energy: 211.1 kcal/mol
Entropy at 298.15 K (vibrations below 60 cm^-1 counted as 60): 640.7 J/(mol K)
Rotational constants (GHz): 0.460, 0.120, 0.104

### NC(=O)c1ncncc1C(=O)NC(=O)N[C@H]1CC[C@@H]2NCSC[C@H]21, C14H18N6O3S

42
NC(=O)c1ncncc1C(=O)NC(=O)N[C@H]1CC[C@@H]2NCSC[C@H]21
N -1.239 2.655 -5.244
C -0.843 1.939 -4.178
O -1.508 1.740 -3.178
C 0.549 1.371 -4.300
N 1.200 1.581 -5.448
C 2.412 1.047 -5.556
N 3.041 0.311 -4.639
C 2.379 0.110 -3.503
C 1.109 0.634 -3.264
C 0.433 0.303 -1.964
O -0.006 -0.817 -1.772
N 0.485 1.292 -1.028
C -0.129 1.330 0.250
O -0.086 2.366 0.884
N -0.698 0.182 0.647
C -1.434 0.109 1.900
C -2.483 -1.025 1.828
C -1.908 -2.215 2.630
C -0.462 -1.825 2.905
N 0.162 -2.557 3.993
C 1.513 -2.099 4.226
S 1.686 -0.331 4.655
C 0.813 0.349 3.216
C -0.547 -0.307 3.081
H -0.627 2.734 -6.037
H -2.163 3.043 -5.252
H 2.940 1.222 -6.483
H 2.869 -0.494 -2.750
H 0.811 2.201 -1.315
H -0.707 -0.578 -0.021
H -1.882 1.087 2.066
H -2.681 -1.289 0.790
H -3.426 -0.685 2.252
H -1.992 -3.164 2.106
H -2.430 -2.320 3.584
H 0.143 -2.022 2.010
H -0.384 -2.428 4.838
H 1.956 -2.644 5.056
H 2.102 -2.295 3.329
H 1.414 0.179 2.321
H 0.737 1.423 3.369
H -1.118 -0.112 3.996

Harmonic vibrations (cm^-1): 10, 15, 28, 34, 54, 58, 88, 113, 117, 120, 146, 156, 200, 212, 254, 262, 270, 292, 304, 333, 335, 349, 370, 388, 431, 449, 455, 469, 504, 542, 571, 595, 609, 616, 632, 635, 668, 688, 711, 724, 732, 760, 764, 781, 783, 799, 816, 843, 864, 890, 909, 930, 942, 955, 976, 1003, 1015, 1024, 1080, 1088, 1091, 1100, 1117, 1128, 1151, 1163, 1164, 1183, 1192, 1209, 1223, 1239, 1246, 1257, 1270, 1277, 1290, 1299, 1317, 1325, 1328, 1341, 1345, 1386, 1396, 1399, 1407, 1433, 1470, 1476, 1483, 1493, 1496, 1510, 1514, 1585, 1592, 1613, 1619, 1742, 1772, 1785, 2994, 3012, 3045, 3048, 3054, 3069, 3098, 3111, 3121, 3124, 3124, 3180, 3201, 3494, 3524, 3594, 3627, 3740
Zero-point energy: 210.6 kcal/mol
Entropy at 298.15 K (vibrations below 60 cm^-1 counted as 60): 645.9 J/(mol K)
Rotational constants (GHz): 0.471, 0.100, 0.094